Reaction enthalpies from bond strengths, calculated (isolated molecules, 298.15 K, bond dissociation enthalpies in kJ/mol, machine-learned potential, ±2 kJ/mol):

CC(=O)NCC(=O)CN(C)C + S (hydrogen sulfide) -> CC(=O)S + CN(C)CC(=O)CN: ΔH 59 kJ/mol
  broken: C-N in CC(=O)NCC(=O)CN(C)C 407, S-H in S (hydrogen sulfide) 380
  formed: C-S in CC(=O)S 310, N-H in CN(C)CC(=O)CN 418

Clc1ccc(-c2ccccc2)nn1 + O (water) -> Oc1ccc(-c2ccccc2)nn1 + Cl (hydrogen chloride): ΔH -30 kJ/mol
  broken: C-Cl in Clc1ccc(-c2ccccc2)nn1 390, O-H in O (water) 496
  formed: C-O in Oc1ccc(-c2ccccc2)nn1 485, Cl-H in Cl (hydrogen chloride) 431

CCN1CCN(C)CC1 + OO (hydrogen peroxide) -> CCO (ethanol) + CN1CCN(O)CC1: ΔH -111 kJ/mol
  broken: C-N in CCN1CCN(C)CC1 337, O-O in OO (hydrogen peroxide) 210
  formed: C-O in CCO (ethanol) 393, N-O in CN1CCN(O)CC1 265